## Bond dissociation enthalpies, computed (isolated molecules, 298.15 K, machine-learned potential, ±2 kJ/mol)

### CC(C)(C)c1cccc(CCS)c1

bond: radicals formed | bond dissociation enthalpy (kJ/mol)
C-H: CC(C)(C)c1cc[c]c(CCS)c1 + [H] | 472
C-H: CC(C)(C)c1c[c]cc(CCS)c1 + [H] | 470
C-H: CC(C)(C)c1[c]ccc(CCS)c1 + [H] | 467
C-H: CC(C)(C)c1[c]c(CCS)ccc1 + [H] | 466
C-C: CC(C)(C)c1c[c]ccc1 + [CH2]CS | 430
C-H: [CH2]C(C)(C)c1cccc(CCS)c1 + [H] | 428
C-C: C[C](C)C + SCCc1c[c]ccc1 | 413
C-H: CC(C)(C)c1cccc(C[CH]S)c1 + [H] | 394
C-H: CC(C)(C)c1cccc([CH]CS)c1 + [H] | 369
S-H: CC(C)(C)c1cccc(CC[S])c1 + [H] | 367
C-S: [CH2]Cc1cccc(C(C)(C)C)c1 + [SH] | 319
C-C: [CH3] + C[C](C)c1cccc(CCS)c1 | 318
C-C: [CH2]c1cccc(C(C)(C)C)c1 + [CH2]S | 303

### CC(C)(C)c1cccc(CCc2ccccc2)c1

C-H: CC(C)(C)c1cccc(CCc2cc[c]cc2)c1 + [H] | 472
C-H: CC(C)(C)c1cc[c]c(CCc2ccccc2)c1 + [H] | 472
C-H: CC(C)(C)c1cccc(CCc2c[c]ccc2)c1 + [H] | 470
C-H: CC(C)(C)c1cccc(CCc2[c]cccc2)c1 + [H] | 470
C-H: CC(C)(C)c1c[c]cc(CCc2ccccc2)c1 + [H] | 469
C-H: CC(C)(C)c1[c]ccc(CCc2ccccc2)c1 + [H] | 467
C-H: CC(C)(C)c1[c]c(CCc2ccccc2)ccc1 + [H] | 466
C-C: [CH2]Cc1cccc(C(C)(C)C)c1 + [c]1ccccc1 | 439
C-C: CC(C)(C)c1c[c]ccc1 + [CH2]Cc1ccccc1 | 439
C-H: [CH2]C(C)(C)c1cccc(CCc2ccccc2)c1 + [H] | 428
C-C: C[C](C)C + [c]1cccc(CCc2ccccc2)c1 | 415
C-H: CC(C)(C)c1cccc(C[CH]c2ccccc2)c1 + [H] | 375
C-H: CC(C)(C)c1cccc([CH]Cc2ccccc2)c1 + [H] | 374
C-C: [CH3] + C[C](C)c1cccc(CCc2ccccc2)c1 | 319
C-C: [CH2]c1cccc(C(C)(C)C)c1 + [CH2]c1ccccc1 | 281

### CC(C)CCc1cccc(-c2ccccc2)c1

C-C: CC(C)CCc1c[c]ccc1 + [c]1ccccc1 | 494
C-H: CC(C)CCc1cccc(-c2cc[c]cc2)c1 + [H] | 472
C-H: CC(C)CCc1cc[c]c(-c2ccccc2)c1 + [H] | 472
C-H: CC(C)CCc1[c]ccc(-c2ccccc2)c1 + [H] | 472
C-H: CC(C)CCc1cccc(-c2c[c]ccc2)c1 + [H] | 471
C-H: CC(C)CCc1cccc(-c2[c]cccc2)c1 + [H] | 471
C-H: CC(C)CCc1c[c]cc(-c2ccccc2)c1 + [H] | 470
C-H: CC(C)CCc1[c]c(-c2ccccc2)ccc1 + [H] | 469
C-C: [CH2]CC(C)C + [c]1cccc(-c2ccccc2)c1 | 432
C-H: [CH2]C(C)CCc1cccc(-c2ccccc2)c1 + [H] | 425
C-H: CC(C)[CH]Cc1cccc(-c2ccccc2)c1 + [H] | 415
C-H: C[C](C)CCc1cccc(-c2ccccc2)c1 + [H] | 404
C-C: [CH3] + C[CH]CCc1cccc(-c2ccccc2)c1 | 370
C-C: C[CH]C + [CH2]Cc1cccc(-c2ccccc2)c1 | 369
C-H: CC(C)C[CH]c1cccc(-c2ccccc2)c1 + [H] | 368
C-C: [CH2]C(C)C + [CH2]c1cccc(-c2ccccc2)c1 | 325

### CC(C)CCc1cccc(Br)c1

C-H: CC(C)CCc1cc[c]c(Br)c1 + [H] | 478
C-H: CC(C)CCc1[c]c(Br)ccc1 + [H] | 476
C-H: CC(C)CCc1[c]ccc(Br)c1 + [H] | 473
C-H: CC(C)CCc1c[c]cc(Br)c1 + [H] | 471
C-C: [CH2]CC(C)C + Brc1c[c]ccc1 | 432
C-H: [CH2]C(C)CCc1cccc(Br)c1 + [H] | 425
C-H: CC(C)[CH]Cc1cccc(Br)c1 + [H] | 416
C-H: C[C](C)CCc1cccc(Br)c1 + [H] | 403
C-C: [CH3] + C[CH]CCc1cccc(Br)c1 | 369
C-C: C[CH]C + [CH2]Cc1cccc(Br)c1 | 369
C-H: CC(C)C[CH]c1cccc(Br)c1 + [H] | 369
C-Br: CC(C)CCc1c[c]ccc1 + [Br] | 344
C-C: [CH2]C(C)C + [CH2]c1cccc(Br)c1 | 325

### CC(C)CCc1cccc(C(C)C)c1

C-H: CC(C)CCc1[c]ccc(C(C)C)c1 + [H] | 471
C-H: CC(C)CCc1cc[c]c(C(C)C)c1 + [H] | 470
C-H: CC(C)CCc1c[c]cc(C(C)C)c1 + [H] | 470
C-H: CC(C)CCc1[c]c(C(C)C)ccc1 + [H] | 467
C-C: [CH2]CC(C)C + CC(C)c1c[c]ccc1 | 430
C-H: [CH2]C(C)CCc1cccc(C(C)C)c1 + [H] | 425
C-H: [CH2]C(C)c1cccc(CCC(C)C)c1 + [H] | 425
C-C: CC(C)CCc1c[c]ccc1 + C[CH]C | 421
C-H: CC(C)[CH]Cc1cccc(C(C)C)c1 + [H] | 416
C-H: C[C](C)CCc1cccc(C(C)C)c1 + [H] | 402
C-C: [CH3] + C[CH]CCc1cccc(C(C)C)c1 | 370
C-C: C[CH]C + [CH2]Cc1cccc(C(C)C)c1 | 369
C-H: CC(C)C[CH]c1cccc(C(C)C)c1 + [H] | 367
C-H: C[C](C)c1cccc(CCC(C)C)c1 + [H] | 364
C-C: [CH2]C(C)C + [CH2]c1cccc(C(C)C)c1 | 324
C-C: C[CH]c1cccc(CCC(C)C)c1 + [CH3] | 320

### CC(C)CCc1cccc(C(F)(F)F)c1

C-F: CC(C)CCc1cccc([C](F)F)c1 + [F] | 500
C-H: CC(C)CCc1cc[c]c(C(F)(F)F)c1 + [H] | 479
C-H: CC(C)CCc1[c]c(C(F)(F)F)ccc1 + [H] | 476
C-H: CC(C)CCc1c[c]cc(C(F)(F)F)c1 + [H] | 473
C-H: CC(C)CCc1[c]ccc(C(F)(F)F)c1 + [H] | 472
C-C: CC(C)CCc1c[c]ccc1 + F[C](F)F | 463
C-C: [CH2]CC(C)C + FC(F)(F)c1c[c]ccc1 | 435
C-H: [CH2]C(C)CCc1cccc(C(F)(F)F)c1 + [H] | 425
C-H: CC(C)[CH]Cc1cccc(C(F)(F)F)c1 + [H] | 416
C-H: C[C](C)CCc1cccc(C(F)(F)F)c1 + [H] | 403
C-C: [CH3] + C[CH]CCc1cccc(C(F)(F)F)c1 | 370
C-C: C[CH]C + [CH2]Cc1cccc(C(F)(F)F)c1 | 369
C-H: CC(C)C[CH]c1cccc(C(F)(F)F)c1 + [H] | 367
C-C: [CH2]C(C)C + [CH2]c1cccc(C(F)(F)F)c1 | 325

### CC(C)CCc1cccc(C(N)=O)c1

C-H: CC(C)CCc1c[c]cc(C(N)=O)c1 + [H] | 471
C-H: CC(C)CCc1[c]ccc(C(N)=O)c1 + [H] | 471
C-H: CC(C)CCc1cc[c]c(C(N)=O)c1 + [H] | 465
C-H: CC(C)CCc1[c]c(C(N)=O)ccc1 + [H] | 463
N-H: CC(C)CCc1cccc(C([NH])=O)c1 + [H] | 462
C-C: [CH2]CC(C)C + NC(=O)c1c[c]ccc1 | 433
C-H: [CH2]C(C)CCc1cccc(C(N)=O)c1 + [H] | 425
C-C: CC(C)CCc1c[c]ccc1 + N[C]=O | 421
C-H: CC(C)[CH]Cc1cccc(C(N)=O)c1 + [H] | 416
C-N: CC(C)CCc1cccc([C]=O)c1 + [NH2] | 410
C-H: C[C](C)CCc1cccc(C(N)=O)c1 + [H] | 405
C-C: [CH3] + C[CH]CCc1cccc(C(N)=O)c1 | 370
C-C: C[CH]C + [CH2]Cc1cccc(C(N)=O)c1 | 369
C-H: CC(C)C[CH]c1cccc(C(N)=O)c1 + [H] | 368
C-C: [CH2]C(C)C + [CH2]c1cccc(C(N)=O)c1 | 325

### CC(C)CCc1cccc(CN)c1

C-H: CC(C)CCc1cc[c]c(CN)c1 + [H] | 471
C-H: CC(C)CCc1[c]ccc(CN)c1 + [H] | 471
C-H: CC(C)CCc1c[c]cc(CN)c1 + [H] | 469
C-H: CC(C)CCc1[c]c(CN)ccc1 + [H] | 469
C-C: [CH2]CC(C)C + NCc1c[c]ccc1 | 430
C-H: [CH2]C(C)CCc1cccc(CN)c1 + [H] | 425
N-H: CC(C)CCc1cccc(C[NH])c1 + [H] | 420
C-H: CC(C)[CH]Cc1cccc(CN)c1 + [H] | 415
C-H: C[C](C)CCc1cccc(CN)c1 + [H] | 402
C-C: CC(C)CCc1c[c]ccc1 + [CH2]N | 397
C-C: [CH3] + C[CH]CCc1cccc(CN)c1 | 369
C-C: C[CH]C + [CH2]Cc1cccc(CN)c1 | 368
C-H: CC(C)C[CH]c1cccc(CN)c1 + [H] | 366
C-H: CC(C)CCc1cccc([CH]N)c1 + [H] | 335
C-C: [CH2]C(C)C + [CH2]c1cccc(CN)c1 | 323
C-N: [CH2]c1cccc(CCC(C)C)c1 + [NH2] | 305